Computed proton affinities of 2-dimethylphosphinofuran, CP(C)c1ccco1 (isolated molecules, 298.15 K, ±1.9 kJ/mol)

| ion formed | atom | proton affinity (kJ/mol) |
| --- | --- | --- |
| C[PH+](C)c1ccco1 | P | 940.6 |